## Calculated enthalpies of homolysis of OC1CCC(O)C1 (gas phase, 298.15 K, ±0.4 kcal/mol)

bond	radicals formed	enthalpy of homolysis (kcal/mol)
C-O	hydroxyl radical, [OH] + OC1C[CH]CC1	94.7
O-H	[O]C1CCC(O)C1 + hydrogen atom, [H]	105.1
C-H	O[C]1CCC(O)C1 + hydrogen atom, [H]	95.8
C-H	OC1[CH]CC(O)C1 + hydrogen atom, [H]	97.4
C-H	OC1[CH]C(O)CC1 + hydrogen atom, [H]	100.6